Isomers, computed (isolated molecules, 298.15 K):

C9H10 (±0.8 kJ/mol)

| isomer | enthalpy above the lowest of these (kJ/mol) |
| --- | --- |
| CC#C/C=C\CC#CC | 1.0 |
| CC#C/C=C/CC#CC | 0.0 |

C10H15O2P (±2 kJ/mol)

| isomer | enthalpy above the lowest of these (kJ/mol) |
| --- | --- |
| COC[P@@H]Cc1ccc(OC)cc1 | 262.6 |
| COCC[P@@H]c1ccc(OC)cc1 | 258.9 |
| COC(=O)/C=C/C=C/C=C/P(C)C | 239.8 |
| CC(=O)O/C=C/C=C/C=C/P(C)C | 235.8 |
| CP(C)[C@@H](CC=O)Cc1ccco1 | 225.4 |
| CP(C)COCOc1ccccc1 | 207.3 |
| CP(C)/C=C/C=C/C=C/CC(=O)O | 205.4 |
| CP(C)C(O)(O)Cc1ccccc1 | 120.0 |
| CP(C)CC(O)(O)c1ccccc1 | 101.2 |
| COCc1cccc(P(C)(C)=O)c1 | 47.6 |
| COc1ccc(CP(C)(C)=O)cc1 | 24.2 |
| CP(C)(=O)c1cccc(CCO)c1 | 0.0 |